**Molecules in contact, calculated (gas phase, best geometry found, against the relaxed molecules far apart, ±0.004 eV)**

| pair | binding energy (eV) | closest contact |
| --- | --- | --- |
| C[C@@H]([SiH3])CC=O with methane (C) | 0.060 | H···H 2.64 Å |
| O=C=C/C=C/O with methane (C) | 0.067 | H···H 2.17 Å |
| C=C(C)C1=CC1 with dimethyl sulfide (CSC) | 0.170 | H···H 2.56 Å |
| dimethylamine (CNC) with formaldehyde (C=O) | 0.185 | H···O 2.71 Å |
| C=NC(=O)CBr with methanethiol (CS) | 0.207 | O···H 2.38 Å |
| O=C(O)NCl with hydrogen chloride (Cl) | 0.324 | O···H 1.82 Å |

21
C[C@@H]([SiH3])CC=O and C, binding energy 0.060 eV
C -1.5110 0.2759 0.1907
C -0.8880 -0.9633 -0.4605
Si -1.4156 -1.1106 -2.2533
C 0.6331 -0.9442 -0.3421
C 1.1521 -1.1731 1.0540
O 0.4683 -1.4893 1.9961
H -1.2400 0.3410 1.2434
H -1.1688 1.1865 -0.3059
H -2.5987 0.2521 0.1271
H -1.2528 -1.8508 0.0651
H -0.8221 -2.3170 -2.8689
H -2.8870 -1.1856 -2.3554
H -0.9484 0.0755 -3.0048
H 1.1076 -1.7144 -0.9624
H 1.0462 0.0067 -0.6954
H 2.2440 -1.0507 1.1746
C 1.6151 2.3316 1.4796
H 1.0125 1.6265 2.0456
H 2.2113 2.9279 2.1638
H 2.2768 1.7923 0.8066
H 0.9654 2.9832 0.9022

15
O=C=C/C=C/O and C, binding energy 0.067 eV
O -1.9962 3.4087 0.8800
C -0.9429 2.9404 0.7194
C 0.2505 2.4125 0.5372
C 0.4573 1.0112 0.1860
C 1.6747 0.4926 -0.0013
O 1.9495 -0.7999 -0.3304
H 1.0842 3.0875 0.6655
H -0.4176 0.3816 0.0767
H 2.5775 1.0779 0.0964
H 1.1240 -1.2857 -0.4097
C -1.1497 -2.5425 -0.4833
H -0.7388 -2.0182 -1.3436
H -0.4003 -2.6517 0.2977
H -1.9961 -1.9852 -0.0932
H -1.4760 -3.5291 -0.7974

23
C=C(C)C1=CC1 and CSC, binding energy 0.170 eV
C 2.0431 -0.5120 0.5537
C 0.7985 -0.8789 0.8930
C 0.1327 -0.4677 2.1718
C 0.0333 -1.7053 -0.0066
C -1.0598 -2.3359 -0.3153
C 0.0538 -2.4199 -1.3281
H 2.6413 0.1083 1.2068
H 2.4759 -0.8350 -0.3827
H 0.7877 0.1667 2.7657
H -0.1327 -1.3446 2.7627
H -0.7878 0.0743 1.9537
H -2.0669 -2.6252 -0.0850
H 0.6177 -3.3431 -1.4262
H -0.0191 -1.8423 -2.2462
C -0.9459 1.1934 -1.7736
S -1.7244 1.8745 -0.3016
C -0.3174 2.7950 0.3382
H -0.6660 1.9884 -2.4625
H -1.6715 0.5417 -2.2546
H -0.0690 0.6089 -1.5028
H -0.6380 3.2878 1.2530
H 0.5081 2.1212 0.5625
H 0.0062 3.5499 -0.3759